# Conformers, calculated (isolated molecules, atoms numbered as in the SMILES, hydrogens last, ±0.4 kJ/mol)

## COC(=O)/C=N\OC(=O)CCCO

| conformer | shape | ΔE (kJ/mol) |
| --- | --- | --- |
| 1 | C1-O2-C3-O4 0°; O2-C3-C5-N6 -151°; C5-N6-O7-C8 -157°; N6-O7-C8-O9 5°; O7-C8-C10-C11 -39°; hydrogen bond O13-H···O4 2.00 Å | 0.00 |
| 2 | C1-O2-C3-O4 0°; O2-C3-C5-N6 177°; C5-N6-O7-C8 -179°; N6-O7-C8-O9 0°; O7-C8-C10-C11 -162° | 7.95 |
| 3 | C1-O2-C3-O4 -2°; O2-C3-C5-N6 -73°; C5-N6-O7-C8 174°; N6-O7-C8-O9 -4°; O7-C8-C10-C11 -173°; hydrogen bond O13-H···O9 2.23 Å | 9.09 |
| 4 | C1-O2-C3-O4 -3°; O2-C3-C5-N6 -73°; C5-N6-O7-C8 174°; N6-O7-C8-O9 -5°; O7-C8-C10-C11 168° | 9.45 |
| 5 | C1-O2-C3-O4 -1°; O2-C3-C5-N6 -122°; C5-N6-O7-C8 -178°; N6-O7-C8-O9 -2°; O7-C8-C10-C11 162°; hydrogen bond O13-H···O9 1.90 Å | 11.77 |

## NS(=O)(=O)CC(=O)c1cnn[nH]1

| conformer | shape | ΔE (kJ/mol) |
| --- | --- | --- |
| 1 | H13-N1-S2-O3 -170°; N1-S2-C5-C6 65°; S2-C5-C6-O7 -69°; C5-C6-C8-C9 0° | 0.00 |
| 2 | H13-N1-S2-O3 137°; N1-S2-C5-C6 -57°; S2-C5-C6-O7 101°; C5-C6-C8-C9 4° | 2.64 |
| 3 | H13-N1-S2-O3 129°; N1-S2-C5-C6 48°; S2-C5-C6-O7 -110°; C5-C6-C8-C9 162°; hydrogen bond N12-H···O4 1.97 Å | 2.82 |
| 4 | H13-N1-S2-O3 -157°; N1-S2-C5-C6 -72°; S2-C5-C6-O7 62°; C5-C6-C8-C9 1° | 5.15 |
| 5 | H13-N1-S2-O3 7°; N1-S2-C5-C6 169°; S2-C5-C6-O7 -113°; C5-C6-C8-C9 160°; hydrogen bond N12-H···O3 1.94 Å | 5.78 |

## C=CN(CCO)C(=O)O

| conformer | shape | ΔE (kJ/mol) |
| --- | --- | --- |
| 1 | C1-C2-N3-C4 2°; C2-N3-C4-C5 -86°; N3-C4-C5-O6 -56°; C4-C5-O6-H17 -29°; C2-N3-C7-O8 174°; hydrogen bond O6-H···O8 2.13 Å | 0.00 |
| 2 | C1-C2-N3-C4 8°; C2-N3-C4-C5 -96°; N3-C4-C5-O6 67°; C4-C5-O6-H17 -61°; C2-N3-C7-O8 1° | 4.60 |
| 3 | C1-C2-N3-C4 -3°; C2-N3-C4-C5 86°; N3-C4-C5-O6 -178°; C4-C5-O6-H17 -72°; C2-N3-C7-O8 -177° | 5.64 |
| 4 | C1-C2-N3-C4 -15°; C2-N3-C4-C5 100°; N3-C4-C5-O6 -70°; C4-C5-O6-H17 169°; C2-N3-C7-O8 179° | 7.29 |
| 5 | C1-C2-N3-C4 3°; C2-N3-C4-C5 -87°; N3-C4-C5-O6 -80°; C4-C5-O6-H17 30°; C2-N3-C7-O8 -5° | 8.69 |

## C[Si](C)(C)[C@H]1NCN[C@H]2CCS[C@H]12

| conformer | shape | ΔE (kJ/mol) |
| --- | --- | --- |
| 1 | C1-Si2-C5-N6 171°; Si2 on C5 equatorial; C10 on C9 equatorial; S12 on C13 equatorial | 0.00 |
| 2 | C1-Si2-C5-N6 -76°; Si2 on C5 equatorial; C10 on C9 equatorial; S12 on C13 equatorial | 11.33 |
| 3 | C1-Si2-C5-N6 63° | 24.89 |

## C[Si](C)(C)[C@H]1NCN[C@H]2CCS[C@@H]12

| conformer | shape | ΔE (kJ/mol) |
| --- | --- | --- |
| 1 | C1-Si2-C5-N6 -168°; Si2 on C5 equatorial; C10 on C9 equatorial; S12 on C13 axial | 0.00 |
| 2 | C1-Si2-C5-N6 -48°; Si2 on C5 equatorial; C10 on C9 equatorial; S12 on C13 axial | 13.34 |
| 3 | C1-Si2-C5-N6 -47°; Si2 on C5 equatorial; C10 on C9 equatorial; S12 on C13 axial | 26.66 |

## C[Si](C)(C)[C@H]1NCN[C@@H]2CCS[C@H]21

| conformer | shape | ΔE (kJ/mol) |
| --- | --- | --- |
| 1 | C1-Si2-C5-N6 150°; Si2 on C5 axial; C10 on C9 equatorial; S12 on C13 equatorial | 0.00 |
| 2 | C1-Si2-C5-N6 33°; Si2 on C5 axial; C10 on C9 equatorial; S12 on C13 equatorial | 2.40 |
| 3 | C1-Si2-C5-N6 -72° | 17.39 |
| 4 | C1-Si2-C5-N6 -69° | 20.22 |